**Computed conformers (isolated molecules, atoms numbered as in the SMILES, hydrogens last, ±0.1 kcal/mol)**

COC/C=C/c1ccc(N)cc1:

| conformer | shape | energy above the lowest (kcal/mol) |
| --- | --- | --- |
| 1 | C1-O2-C3-C4 -69°; O2-C3-C4-C5 122°; C4-C5-C6-C7 172°; C8-C9-N10-H22 156° | 0.00 |
| 2 | C1-O2-C3-C4 176°; O2-C3-C4-C5 125°; C4-C5-C6-C7 175°; C8-C9-N10-H22 -26° | 0.48 |
| 3 | C1-O2-C3-C4 -180°; O2-C3-C4-C5 0°; C4-C5-C6-C7 -6°; C8-C9-N10-H22 28° | 0.56 |
| 4 | C1-O2-C3-C4 80°; O2-C3-C4-C5 11°; C4-C5-C6-C7 4°; C8-C9-N10-H22 -28° | 0.99 |

COC/C=C\c1ccc(N)cc1:

| conformer | shape | energy above the lowest (kcal/mol) |
| --- | --- | --- |
| 1 | C1-O2-C3-C4 179°; O2-C3-C4-C5 95°; C4-C5-C6-C7 -36°; C8-C9-N10-H22 -26° | 0.00 |
| 2 | C1-O2-C3-C4 179°; O2-C3-C4-C5 95°; C4-C5-C6-C7 146°; C8-C9-N10-H22 -27° | 0.08 |
| 3 | C1-O2-C3-C4 -71°; O2-C3-C4-C5 141°; C4-C5-C6-C7 -146°; C8-C9-N10-H22 -26° | 0.33 |

Cn1cc(B(O)O)nc1O[C@@](C)(CF)P(C)C:

| conformer | shape | energy above the lowest (kcal/mol) |
| --- | --- | --- |
| 1 | C3-C4-B5-O6 -180°; C4-B5-O6-H22 -1°; C4-B5-O7-H23 180°; N8-C9-O10-C11 -24°; C9-O10-C11-C12 65° | 0.00 |
| 2 | C3-C4-B5-O6 177°; C4-B5-O6-H22 0°; C4-B5-O7-H23 -1°; N8-C9-O10-C11 -10°; C9-O10-C11-C12 180° | 2.91 |
| 3 | C3-C4-B5-O6 179°; C4-B5-O6-H22 180°; C4-B5-O7-H23 -1°; N8-C9-O10-C11 0°; C9-O10-C11-C12 -59° | 5.13 |
| 4 | C3-C4-B5-O6 1°; C4-B5-O6-H22 1°; C4-B5-O7-H23 -180°; N8-C9-O10-C11 -9°; C9-O10-C11-C12 -62° | 5.14 |

CC(=O)c1ccc(C2CC2)o1:

| conformer | shape | energy above the lowest (kcal/mol) |
| --- | --- | --- |
| 1 | C1-C2-C4-C5 -1°; C6-C7-C8-C9 -146° | 0.00 |
| 2 | C1-C2-C4-C5 180°; C6-C7-C8-C9 16° | 0.09 |
| 3 | C1-C2-C4-C5 0°; C6-C7-C8-C9 -14° | 1.23 |
| 4 | C1-C2-C4-C5 0°; C6-C7-C8-C9 34° | 1.55 |

O=C(O)NC(=O)NB(O)O:

| conformer | shape | energy above the lowest (kcal/mol) |
| --- | --- | --- |
| 1 | O1-C2-O3-H11 0°; O1-C2-N4-C5 0°; C2-N4-C5-O6 -180°; N4-C5-N7-B8 180°; C5-N7-B8-O9 0°; hydrogen bond N7-H···O1 1.95 Å; hydrogen bond O9-H···O6 1.89 Å | 0.00 |
| 2 | O1-C2-O3-H11 180°; O1-C2-N4-C5 180°; C2-N4-C5-O6 0°; N4-C5-N7-B8 1°; C5-N7-B8-O9 180°; hydrogen bond O3-H···O6 1.68 Å; hydrogen bond N4-H···O10 1.95 Å | 5.46 |
| 3 | O1-C2-O3-H11 -180°; O1-C2-N4-C5 180°; C2-N4-C5-O6 0°; N4-C5-N7-B8 0°; C5-N7-B8-O9 180°; hydrogen bond O3-H···O6 1.67 Å; hydrogen bond N4-H···O10 1.97 Å | 6.39 |

15
O=C(O)NC(=O)NB(O)O conformer 1, 0.00 kcal/mol
O -1.636 -1.602 -0.488
C -2.006 -0.873 0.400
O -3.199 -0.982 1.008
N -1.309 0.171 0.941
C -0.031 0.631 0.599
O 0.411 1.587 1.213
N 0.611 -0.027 -0.391
B 1.943 0.339 -0.852
O 2.629 1.370 -0.315
O 2.446 -0.425 -1.858
H -3.645 -1.728 0.592
H -1.746 0.693 1.683
H 0.109 -0.803 -0.802
H 2.101 1.785 0.384
H 3.322 -0.135 -2.114

15
O=C(O)NC(=O)NB(O)O conformer 2, 5.46 kcal/mol
O 2.959 -1.126 -1.143
C 2.241 -0.169 -1.184
O 2.507 0.943 -1.846
N 1.011 -0.185 -0.491
C 0.102 0.831 -0.449
O 0.260 1.898 -1.031
N -1.038 0.608 0.296
B -1.466 -0.525 1.072
O -2.646 -0.535 1.750
O -0.665 -1.625 1.130
H 1.758 1.568 -1.718
H 0.819 -1.038 0.012
H -1.625 1.425 0.248
H -3.179 0.256 1.685
H -1.037 -2.324 1.669

15
O=C(O)NC(=O)NB(O)O conformer 3, 6.39 kcal/mol
O 0.849 -2.823 -1.574
C 0.189 -1.838 -1.745
O -0.505 -1.579 -2.838
N 0.119 -0.857 -0.734
C -0.584 0.313 -0.796
O -1.256 0.635 -1.769
N -0.506 1.133 0.305
B 0.192 1.015 1.553
O 0.022 2.057 2.412
O 0.952 -0.099 1.779
H -0.953 -0.708 -2.722
H 0.658 -1.066 0.091
H -1.058 1.965 0.166
H 0.480 1.993 3.249
H 1.400 -0.142 2.623

CN(C)C1=C[C@@H](O)C1:

| conformer | shape | energy above the lowest (kcal/mol) |
| --- | --- | --- |
| 1 | C1-N2-C4-C5 -152°; C5-C6-O7-H17 35° | 0.00 |
| 2 | C1-N2-C4-C5 153°; C5-C6-O7-H17 36° | 0.46 |
| 3 | C1-N2-C4-C5 -151°; C5-C6-O7-H17 -174° | 1.42 |

19
CN(C)C1=C[C@@H](O)C1 conformer 1, 0.00 kcal/mol
C -0.044 -2.076 -0.642
N 0.201 -0.690 -0.989
C -0.455 -0.240 -2.198
C 0.213 0.210 0.038
C -0.062 1.530 0.160
C 0.463 1.585 1.572
O -0.420 2.002 2.592
C 0.728 0.047 1.449
H 0.279 -2.717 -1.460
H 0.527 -2.334 0.246
H -1.105 -2.271 -0.445
H -0.078 0.745 -2.465
H -0.234 -0.931 -3.008
H -1.543 -0.176 -2.075
H -0.424 2.292 -0.514
H 1.374 2.163 1.721
H -1.292 1.674 2.359
H 1.768 -0.270 1.540
H 0.104 -0.543 2.119

19
CN(C)C1=C[C@@H](O)C1 conformer 2, 0.46 kcal/mol
C -0.741 1.972 -0.626
N -0.893 0.532 -0.577
C -2.235 0.066 -0.306
C 0.112 -0.186 0.008
C 0.196 -1.380 0.642
C 1.678 -1.235 0.880
O 2.539 -2.206 0.318
C 1.583 0.135 0.126
H -1.409 2.379 -1.383
H 0.281 2.223 -0.895
H -0.976 2.446 0.335
H -2.542 0.278 0.725
H -2.930 0.551 -0.988
H -2.283 -1.009 -0.467
H -0.517 -2.140 0.922
H 1.992 -1.138 1.918
H 2.167 -2.452 -0.533
H 2.140 0.143 -0.810
H 1.839 1.019 0.712

19
CN(C)C1=C[C@@H](O)C1 conformer 3, 1.42 kcal/mol
C -0.437 -1.644 -1.405
N 0.511 -1.063 -0.476
C 1.866 -0.972 -0.973
C 0.080 0.024 0.236
C 0.671 1.112 0.778
C -0.579 1.529 1.496
O -1.047 2.812 1.122
C -1.285 0.309 0.815
H -0.542 -1.046 -2.318
H -0.105 -2.643 -1.682
H -1.412 -1.724 -0.929
H 1.961 -0.236 -1.780
H 2.528 -0.681 -0.160
H 2.179 -1.945 -1.347
H 1.672 1.515 0.771
H -0.541 1.445 2.585
H -1.790 3.038 1.686
H -2.041 0.621 0.097
H -1.689 -0.453 1.484